Proton affinities, computed (isolated molecules, 298.15 K, ±2 kJ/mol):

CCC1OC1C(F)(F)F:

ion formed,atom,proton affinity (kJ/mol)
CCC1[OH+]C1C(F)(F)F,O,756

C=CC(OC(=O)CC1CO1)c1ccccc1:

ion formed,atom,proton affinity (kJ/mol)
C=CC(OC(=[OH+])CC1CO1)c1ccccc1,O,882
C=CC([OH+]C(=O)CC1CO1)c1ccccc1,O,829

CC(=O)Oc1cc2cccc(C3CC3)c2[nH]1:

ion formed,atom,proton affinity (kJ/mol)
CC(=[OH+])Oc1cc2cccc(C3CC3)c2[nH]1,O,829

O=C(O)c1cc2cccc(Cl)c2[nH]1:

ion formed,atom,proton affinity (kJ/mol)
OC(=[OH+])c1cc2cccc(Cl)c2[nH]1,O,830

COC(=O)C(C)CCC(C)(C)C:

ion formed,atom,proton affinity (kJ/mol)
COC(=[OH+])C(C)CCC(C)(C)C,O,852

C=CC(CCl)OC(=O)Cc1ccc(C)cc1:

ion formed,atom,proton affinity (kJ/mol)
C=CC(CCl)OC(=[OH+])Cc1ccc(C)cc1,O,867
C=CC(CCl)[OH+]C(=O)Cc1ccc(C)cc1,O,783

C=CCNC(=O)NCN(C)C:

ion formed,atom,proton affinity (kJ/mol)
C=CCNC(=O)NC[NH+](C)C,N,986

COc1ccc2c(NC(C)=O)c[nH]c2c1:

ion formed,atom,proton affinity (kJ/mol)
COc1ccc2c(NC(C)=[OH+])c[nH]c2c1,O,913
C[OH+]c1ccc2c(NC(C)=O)c[nH]c2c1,O,805

CSCC(=O)OCCN:

ion formed,atom,proton affinity (kJ/mol)
CSCC(=O)OCC[NH3+],N,937
C[SH+]CC(=O)OCCN,S,837

CC(C)c1cccc2ccc(C(N)=O)cc12:

ion formed,atom,proton affinity (kJ/mol)
CC(C)c1cccc2ccc(C(N)=[OH+])cc12,O,910

C=C(C)CC(Br)P(C)C:

ion formed,atom,proton affinity (kJ/mol)
C=C(C)CC(Br)[PH+](C)C,P,947